## Calculated conformers (gas phase, atoms numbered as in the SMILES, hydrogens last, ±0.4 kJ/mol)

### N[C@@H]1CNCO1

conformer: shape; ΔE (kJ/mol)
1: H7-N1-C2-C3 177°; 0.0
2: H7-N1-C2-C3 59°; 3.3
3: H7-N1-C2-C3 -81°; 6.9
4: H7-N1-C2-C3 55°; 12.4
5: H7-N1-C2-C3 -179°; 14.3

### Nc1ccc(C/C=C\O)cc1

conformer: shape | ΔE (kJ/mol)
1: H12-N1-C2-C3 -157°; C4-C5-C6-C7 62°; C5-C6-C7-C8 30°; C7-C8-O9-H20 -6° | 0.0
2: H12-N1-C2-C3 -157°; C4-C5-C6-C7 -123°; C5-C6-C7-C8 37°; C7-C8-O9-H20 -8° | 0.4
3: H12-N1-C2-C3 27°; C4-C5-C6-C7 90°; C5-C6-C7-C8 -1°; C7-C8-O9-H20 0° | 1.2
4: H12-N1-C2-C3 -155°; C4-C5-C6-C7 135°; C5-C6-C7-C8 113°; C7-C8-O9-H20 0° | 4.8
5: H12-N1-C2-C3 155°; C4-C5-C6-C7 98°; C5-C6-C7-C8 119°; C7-C8-O9-H20 179° | 7.9